Bonds broken and formed, computed (isolated molecules, 298.15 K, bond dissociation enthalpies in kcal/mol, machine-learned potential, ±0.5 kcal/mol)

COCSCC(=O)O + OO -> O=C(O)O + COCSCO: ΔH -66.6 kcal/mol
  broken: C-C in COCSCC(=O)O 84.2, O-O in OO 50.1
  formed: C-O in O=C(O)O 111.2, C-O in COCSCO 89.7